# Enthalpies of homolysis (calculated, gas phase, 298.15 K, ±0.6 kcal/mol)

## N#CC1Cc2c[nH]cc2CC1C(=O)O

| bond | radicals formed | enthalpy of homolysis (kcal/mol) |
| --- | --- | --- |
| C-C | [C]#N + O=C(O)C1[CH]Cc2c[nH]cc2C1 | 119.2 |
| C-C | N#CC1[CH]Cc2c[nH]cc2C1 + O=[C]O | 90.9 |
| C-O | N#CC1Cc2c[nH]cc2CC1[C]=O + hydroxyl radical ([OH]) | 109.2 |
| C-H | N#C[C]1Cc2c[nH]cc2CC1C(=O)O + hydrogen atom ([H]) | 90.8 |
| C-H | N#CC1[CH]c2c[nH]cc2CC1C(=O)O + hydrogen atom ([H]) | 88.1 |
| C-H | N#CC1Cc2[c][nH]cc2CC1C(=O)O + hydrogen atom ([H]) | 119.8 |
| N-H | N#CC1CC2=C[N]C=C2CC1C(=O)O + hydrogen atom ([H]) | 93.0 |
| C-H | N#CC1Cc2c[nH][c]c2CC1C(=O)O + hydrogen atom ([H]) | 119.8 |
| C-H | N#CC1Cc2c[nH]cc2[CH]C1C(=O)O + hydrogen atom ([H]) | 88.5 |
| C-H | N#CC1Cc2c[nH]cc2C[C]1C(=O)O + hydrogen atom ([H]) | 91.7 |
| O-H | N#CC1Cc2c[nH]cc2CC1C([O])=O + hydrogen atom ([H]) | 109.6 |

## N#CC1NCCC(B(O)O)C1NN

| bond | radicals formed | enthalpy of homolysis (kcal/mol) |
| --- | --- | --- |
| C-C | [C]#N + NNC1[CH]NCCC1B(O)O | 113.5 |
| C-B | N#CC1NCC[CH]C1NN + O[B]O | 105.6 |
| B-O | N#CC1NCCC([B]O)C1NN + hydroxyl radical ([OH]) | 153.6 |
| C-N | N#CC1[CH]C(B(O)O)CCN1 + [NH]N | 75.4 |
| N-N | N#CC1NCCC(B(O)O)C1[NH] + amino radical ([NH2]) | 67.4 |
| C-H | N#C[C]1NCCC(B(O)O)C1NN + hydrogen atom ([H]) | 83.7 |
| N-H | N#CC1[N]CCC(B(O)O)C1NN + hydrogen atom ([H]) | 97.6 |
| C-H | N#CC1N[CH]CC(B(O)O)C1NN + hydrogen atom ([H]) | 93.9 |
| C-H | N#CC1NC[CH]C(B(O)O)C1NN + hydrogen atom ([H]) | 100.1 |
| C-H | N#CC1NCC[C](B(O)O)C1NN + hydrogen atom ([H]) | 93.3 |
| O-H | N#CC1NCCC(B([O])O)C1NN + hydrogen atom ([H]) | 115.2 |
| C-H | N#CC1NCCC(B(O)O)[C]1NN + hydrogen atom ([H]) | 96.8 |
| N-H | N#CC1NCCC(B(O)O)C1[N]N + hydrogen atom ([H]) | 83.1 |
| N-H | N#CC1NCCC(B(O)O)C1N[NH] + hydrogen atom ([H]) | 84.0 |

## N#CC1NCCC1Cc1cccc2c1CCC(B(O)O)N2

| bond | radicals formed | enthalpy of homolysis (kcal/mol) |
| --- | --- | --- |
| C-C | [C]#N + OB(O)C1CCc2c(CC3[CH]NCC3)cccc2N1 | 112.7 |
| C-C | N#CC1[CH]CCN1 + [CH2]c1cccc2c1CCC(B(O)O)N2 | 76.9 |
| C-C | [CH2]C1CCNC1C#N + OB(O)C1CCc2[c]cccc2N1 | 102.9 |
| C-B | N#CC1NCCC1Cc1cccc2c1CC[CH]N2 + O[B]O | 91.3 |
| B-O | N#CC1NCCC1Cc1cccc2c1CCC([B]O)N2 + hydroxyl radical ([OH]) | 150.1 |
| C-H | N#C[C]1NCCC1Cc1cccc2c1CCC(B(O)O)N2 + hydrogen atom ([H]) | 81.2 |
| N-H | N#CC1[N]CCC1Cc1cccc2c1CCC(B(O)O)N2 + hydrogen atom ([H]) | 95.8 |
| C-H | N#CC1N[CH]CC1Cc1cccc2c1CCC(B(O)O)N2 + hydrogen atom ([H]) | 93.4 |
| C-H | N#CC1NC[CH]C1Cc1cccc2c1CCC(B(O)O)N2 + hydrogen atom ([H]) | 98.3 |
| C-H | N#CC1NCC[C]1Cc1cccc2c1CCC(B(O)O)N2 + hydrogen atom ([H]) | 95.1 |
| C-H | N#CC1NCCC1[CH]c1cccc2c1CCC(B(O)O)N2 + hydrogen atom ([H]) | 88.6 |
| C-H | N#CC1NCCC1Cc1[c]ccc2c1CCC(B(O)O)N2 + hydrogen atom ([H]) | 112.7 |
| C-H | N#CC1NCCC1Cc1c[c]cc2c1CCC(B(O)O)N2 + hydrogen atom ([H]) | 112.9 |
| C-H | N#CC1NCCC1Cc1cc[c]c2c1CCC(B(O)O)N2 + hydrogen atom ([H]) | 113.5 |
| C-H | N#CC1NCCC1Cc1cccc2c1[CH]CC(B(O)O)N2 + hydrogen atom ([H]) | 85.4 |
| C-H | N#CC1NCCC1Cc1cccc2c1C[CH]C(B(O)O)N2 + hydrogen atom ([H]) | 98.9 |
| C-H | N#CC1NCCC1Cc1cccc2c1CC[C](B(O)O)N2 + hydrogen atom ([H]) | 81.2 |
| O-H | N#CC1NCCC1Cc1cccc2c1CCC(B([O])O)N2 + hydrogen atom ([H]) | 100.6 |
| N-H | N#CC1NCCC1Cc1cccc2c1CCC(B(O)O)[N]2 + hydrogen atom ([H]) | 83.6 |

## N#CC1SCC1O

| bond | radicals formed | enthalpy of homolysis (kcal/mol) |
| --- | --- | --- |
| C-C | [C]#N + OC1[CH]SC1 | 111.9 |
| C-O | N#CC1[CH]CS1 + hydroxyl radical ([OH]) | 99.1 |
| C-H | N#C[C]1SCC1O + hydrogen atom ([H]) | 86.8 |
| C-H | N#CC1S[CH]C1O + hydrogen atom ([H]) | 95.1 |
| C-H | N#CC1SC[C]1O + hydrogen atom ([H]) | 97.8 |
| O-H | N#CC1SCC1[O] + hydrogen atom ([H]) | 106.8 |